Geometry (calculated, gas phase, Å, at the energy minimum)

33
C10H14N4O3S2
H -2.017 -2.825 0.874
C -0.213 -2.226 -3.459
H 1.319 0.876 0.488
H 0.095 1.174 3.253
H 1.442 0.141 2.783
C -0.102 -0.421 -2.449
H -1.552 0.627 1.475
H 1.843 4.320 2.034
H 0.455 1.375 -1.744
N 0.825 -1.659 -4.012
N -0.257 0.668 -1.687
C -1.254 0.739 -0.639
H -1.367 -5.585 -4.458
H 0.471 3.890 3.068
C 1.901 2.275 2.815
S 0.218 2.992 0.855
H -1.641 1.756 -0.610
O 0.782 -1.615 0.224
S -0.398 -1.340 0.986
N -1.711 -2.041 0.318
C 0.507 1.200 1.141
C -0.649 -3.521 -3.857
H 2.811 2.129 2.232
N -0.841 -1.500 -2.475
C -0.745 0.409 0.772
C -1.035 -4.618 -4.172
H -2.075 0.080 -0.909
H 2.185 2.381 3.861
H -1.589 -2.227 -0.676
O -0.442 -1.647 2.381
C 1.169 3.518 2.321
O 0.903 -0.424 -3.325
C 0.962 1.099 2.593

Structure: C#Cc1noc(NC[C@H]([C@@H]2CCCS2)S(N)(=O)=O)n1